Distorted molecules: calculated positions (Å) and forces (kcal/mol/Å, ±0.2); atoms in the order of the SMILES, hydrogens last

C=C(C)[C@@H](C=O)/C=C\C(=O)OC:

Energy above the relaxed shape: 248.9 kcal/mol

atom	x (Å)	y (Å)	z (Å)	Fx (kcal/mol/Å)	Fy (kcal/mol/Å)	Fz (kcal/mol/Å)
C1	1.378	0.360	2.875	-0.1	2.3	99.8
C2	0.528	0.422	1.863	8.3	2.8	-31.3
C3	-0.889	0.173	2.047	-126.8	-21.9	-61.5
C4	0.962	0.699	0.423	-5.3	127.8	10.4
C5	2.147	1.872	0.610	208.2	-651.9	-375.1
O6	3.327	1.268	0.125	-120.9	117.8	66.8
C7	1.227	-0.581	-0.263	92.1	15.1	68.6
C8	0.512	-1.110	-1.209	-44.1	83.6	37.1
C9	-0.798	-0.643	-1.679	224.5	421.7	439.3
O10	-1.238	0.468	-1.111	-5.0	-76.6	-68.7
O11	-1.235	-1.285	-2.413	-264.3	-333.5	-446.4
C12	-2.401	-0.899	-3.296	-33.1	24.2	107.9
H13	2.445	0.564	3.113	-16.5	-2.6	-35.2
H14	0.886	0.206	3.916	14.1	-1.1	-42.0
H15	-1.555	1.130	1.576	40.6	-58.9	34.2
H16	-1.313	-0.159	3.062	24.0	16.8	-32.9
H17	-1.386	-0.806	1.153	40.6	65.3	61.3
H18	0.231	1.415	-0.196	18.9	-50.6	37.5
H19	1.981	2.524	1.053	-90.5	449.2	287.0
H20	2.166	-1.144	0.235	-48.7	27.5	-38.0
H21	0.801	-1.959	-1.535	41.0	-134.5	-55.5
H22	-2.379	0.174	-3.441	18.1	-2.1	-22.2
H23	-3.237	-0.913	-2.544	10.0	-8.8	-18.2
H24	-2.604	-1.629	-4.024	15.0	-11.6	-23.0

N#Cc1ccc([C@@H](CCCl)C(=O)O)cc1:

Energy above the relaxed shape: 79.4 kcal/mol

atom	x (Å)	y (Å)	z (Å)	Fx (kcal/mol/Å)	Fy (kcal/mol/Å)	Fz (kcal/mol/Å)
N1	1.059	-3.173	4.806	-40.1	138.9	-197.3
C2	0.843	-2.428	3.743	45.5	-151.5	208.9
C3	0.620	-1.650	2.572	80.9	37.2	70.8
C4	1.532	-0.589	2.351	-61.9	-11.6	-88.6
C5	1.307	0.181	1.129	208.2	21.6	179.0
C6	0.310	-0.036	0.433	-232.6	-28.0	-178.3
C7	0.034	0.799	-0.869	-26.1	32.2	49.0
C8	-0.007	-0.014	-2.114	67.4	4.5	10.0
C9	-0.065	0.757	-3.378	-17.7	54.3	27.9
Cl10	1.413	1.823	-3.459	-12.3	-10.1	-9.7
C11	-1.398	1.514	-0.717	154.5	76.0	93.5
O12	-2.397	1.259	-1.176	-136.4	-61.9	-81.4
O13	-1.320	2.644	0.121	38.8	-25.7	-8.1
C14	-0.736	-0.962	0.698	53.1	-43.7	111.1
C15	-0.525	-1.785	1.945	-100.6	29.3	-141.6
H16	2.365	-0.552	2.941	46.4	11.8	29.4
H17	2.074	0.941	0.879	-15.9	-10.9	2.3
H18	0.807	1.580	-0.820	-10.7	-2.7	-14.6
H19	0.915	-0.611	-2.110	-2.4	0.1	-3.7
H20	-0.771	-0.696	-2.041	-48.0	-35.3	-1.4
H21	-0.950	1.453	-3.352	22.1	-16.7	-8.6
H22	-0.111	0.096	-4.188	3.8	-12.1	-32.6
H23	-2.164	3.087	0.137	-13.5	-2.1	-3.5
H24	-1.655	-1.091	0.185	-9.7	5.0	-15.8
H25	-1.291	-2.510	2.201	7.1	1.7	3.4